A relaxed molecule, calculated positions (Å). Atoms in the order of the SMILES, hydrogens last

C[S@@](=O)[C@@H](Cl)CC(F)F

16
C[S@@](=O)[C@@H](Cl)CC(F)F
C -0.66 -0.50 -2.62
S 0.75 -0.53 -1.50
O 1.50 0.72 -1.74
C -0.21 -0.22 0.04
Cl -1.16 -1.67 0.41
C 0.77 0.12 1.14
C 0.08 0.52 2.42
F -0.72 1.59 2.19
F 1.00 0.89 3.33
H -1.34 -1.31 -2.37
H -0.25 -0.64 -3.61
H -1.13 0.47 -2.54
H -0.90 0.60 -0.15
H 1.38 0.96 0.81
H 1.42 -0.73 1.34
H -0.54 -0.27 2.86